A relaxed molecule, computed positions (Å). Atoms in the order of the SMILES, hydrogens last

C1: at (0.532, -3.758, 1.709)
C2: at (0.073, -2.497, 1.023)
O3: at (-0.970, -1.957, 1.325)
C4: at (1.003, -1.925, -0.030)
C5: at (2.036, -1.025, 0.695)
C6: at (1.335, 0.325, 0.753)
C7: at (0.714, 0.463, -0.644)
C8: at (-0.387, 1.485, -0.729)
C9: at (-1.565, 1.325, 0.007)
C10: at (-2.578, 2.272, -0.051)
C11: at (-2.402, 3.384, -0.856)
F12: at (-3.383, 4.303, -0.917)
C13: at (-1.256, 3.579, -1.599)
C14: at (-0.250, 2.618, -1.527)
C15: at (0.281, -0.981, -1.007)
H16: at (-0.079, -3.950, 2.585)
H17: at (0.435, -4.590, 1.009)
H18: at (1.584, -3.691, 1.985)
H19: at (1.502, -2.754, -0.531)
H20: at (2.325, -1.407, 1.674)
H21: at (2.938, -0.955, 0.086)
H22: at (2.005, 1.150, 0.992)
H23: at (0.543, 0.305, 1.503)
H24: at (1.509, 0.767, -1.331)
H25: at (-1.692, 0.446, 0.627)
H26: at (-3.493, 2.158, 0.513)
H27: at (-1.158, 4.459, -2.217)
H28: at (0.654, 2.756, -2.105)
H29: at (0.538, -1.211, -2.039)
H30: at (-0.796, -1.092, -0.899)

Bonds of each atom but hydrogen, with their lengths:
C1: C2 1.507, H16 1.085, H17 1.092, H18 1.090
C2: C1 1.507, O3 1.213, C4 1.517
O3: C2 1.213
C4: C2 1.517, C5 1.550, C15 1.538, H19 1.090
C5: C4 1.550, C6 1.522, H20 1.090, H21 1.091
C6: C5 1.522, C7 1.535, H22 1.089, H23 1.091
C7: C6 1.535, C8 1.505, C15 1.551, H24 1.094
C8: C7 1.505, C9 1.398, C14 1.393
C9: C8 1.398, C10 1.388, H25 1.083
C10: C9 1.388, C11 1.384, H26 1.081
C11: C10 1.384, F12 1.346, C13 1.380
F12: C11 1.346
C13: C11 1.380, C14 1.393, H27 1.080
C14: C8 1.393, C13 1.393, H28 1.082
C15: C4 1.538, C7 1.551, H29 1.088, H30 1.088

Double bond: C2=O3
Aromatic bonds: C8:C9, C8:C14, C9:C10, C10:C11, C11:C13, C13:C14

SMILES: CC(=O)[C@@H]1CC[C@H](c2ccc(F)cc2)C1